Conformers of COC(=O)c1cccc(OC(C)=O)n1, calculated (isolated molecules, atoms numbered as in the SMILES, hydrogens last, ±0.4 kJ/mol)

| conformer | shape | relative energy (kJ/mol) |
| --- | --- | --- |
| 1 | C1-O2-C3-O4 -1°; O2-C3-C5-C6 179°; C8-C9-O10-C11 104°; C9-O10-C11-C12 173° | 0.00 |
| 2 | C1-O2-C3-O4 0°; O2-C3-C5-C6 -179°; C8-C9-O10-C11 -77°; C9-O10-C11-C12 -177° | 0.15 |
| 3 | C1-O2-C3-O4 0°; O2-C3-C5-C6 0°; C8-C9-O10-C11 -64°; C9-O10-C11-C12 -177° | 5.07 |
| 4 | C1-O2-C3-O4 0°; O2-C3-C5-C6 2°; C8-C9-O10-C11 -76°; C9-O10-C11-C12 -177° | 5.31 |
| 5 | C1-O2-C3-O4 -1°; O2-C3-C5-C6 174°; C8-C9-O10-C11 -148°; C9-O10-C11-C12 27° | 9.35 |